# Computed reaction energies (isolated molecules, 298.15 K, ±2 to 5 kJ/mol)

reaction: type; reaction enthalpy (kJ/mol); ΔG (kJ/mol)
C=Cc1ccccc1C(=O)O + ClCl -> C=Cc1cccc(Cl)c1C(=O)O + Cl: chlorination of the aromatic ring; -105.4; -105.2
C=Cc1ccccc1C(=O)O + Cl -> CC(Cl)c1ccccc1C(=O)O: addition of hydrogen chloride to the C=C bond; -62.9; -17.4
N#CC1(O)CCCNC1 + ClCl -> N#CC1(O)CCCNC1Cl + Cl: chlorination of a saturated carbon; -126.8; -125.0
N#CC1(O)CCCNC1 + C -> C#N + CC1(O)CCCNC1: exchange of groups with methane; 17.6; 16.7
Cc1cocc1[N+](=O)[O-] + ClCl -> Cc1coc(Cl)c1[N+](=O)[O-] + Cl: chlorination of the aromatic ring; -99.8; -97.1
Cc1cocc1[N+](=O)[O-] + ClCl -> Cc1c([N+](=O)[O-])coc1Cl + Cl: chlorination of the aromatic ring; -109.5; -107.9
NCc1cnccc1S + O[N+](=O)[O-] -> NCc1cnc([N+](=O)[O-])cc1S + O: nitration of the aromatic ring with nitric acid; -119.7; -114.1
NCc1cnccc1S + C -> CN + Cc1cnccc1S: exchange of groups with methane; 24.9; 12.3
N#COB(O)C#Cc1cc2c(nc1C(=O)CCl)SCC2 + [H][H] -> N#COB(O)C=Cc1cc2c(nc1C(=O)CCl)SCC2: hydrogenation of the C#C bond to C=C; -149.5; -109.9
N#COB(O)C#Cc1cc2c(nc1C(=O)CCl)SCC2 + C#N -> N#COB(O)C#Cc1cc2c(nc1C(O)(C#N)CCl)SCC2: addition of hydrogen cyanide to the carbonyl group; -67.5; -14.3
N#CC[SiH2]CCO + O -> NC(=O)C[SiH2]CCO: addition of water to the C≡N bond; -83.9; -33.9
N#CC[SiH2]CCO + C -> CC#N + C[SiH2]CCO: exchange of groups with methane; 14.2; 6.2
FC1CCN(C(F)(F)F)C1 + ClCl -> FC1CC(Cl)N(C(F)(F)F)C1 + Cl: chlorination of a saturated carbon; -127.5; -125.2
FC1CCN(C(F)(F)F)C1 + ClCl -> FC1CN(C(F)(F)F)CC1Cl + Cl: chlorination of a saturated carbon; -116.9; -114.2
C=C=CCC(=O)OC + Br -> C=CC(Br)CC(=O)OC: addition of hydrogen bromide to the C=C bond; -115.6; -68.7
C=C=CCC(=O)OC + ClCl -> C=C=CCC(=O)OCCl + Cl: chlorination of a saturated carbon; -117.5; -114.5
CC(C)CC(=O)N(C)CC(=O)O + ClCl -> CC(CCl)CC(=O)N(C)CC(=O)O + Cl: chlorination of a saturated carbon; -121.6; -119.4
CC(C)CC(=O)N(C)CC(=O)O + C -> CCN(C)C(=O)CC(C)C + O=CO: exchange of groups with methane; 38.2; 26.3
O=CCC#CCCO + O -> OCCC#CCC(O)O: hydration of the carbonyl group; -36.9; 11.7
O=CCC#CCCO -> C=CC#CCC=O + O: loss of water; 38.6; -12.7
CC(Cl)C(F)(F)F + O -> CC(O)C(F)(F)F + Cl: exchange of chlorine for hydroxyl; 8.4; 10.5
CC(Cl)C(F)(F)F -> C=CC(F)(F)F + Cl: loss of hydrogen chloride; 66.3; 20.9
COC(=O)CNc1cccc(C(C)=O)c1 + O -> COC(=O)CNc1cccc(C(C)(O)O)c1: hydration of the carbonyl group; -10.2; 39.7
COC(=O)CNc1cccc(C(C)=O)c1 + C -> CNc1cccc(C(C)=O)c1 + COC(C)=O: exchange of groups with methane; 15.8; 3.3